Tautomeric equilibria, calculated (isolated molecules, 298.15 K, from a machine-learned potential, ±0.5 kcal/mol)

| tautomer A | tautomer B | ΔH (A to B) (kcal/mol) | ΔG (A to B) (kcal/mol) |
| --- | --- | --- | --- |
| CS(=O)(=O)C(C=O)C=Cc1ccc(F)cc1 | CS(=O)(=O)C(C=Cc1ccc(F)cc1)=CO | -1.7 | -0.4 |
| CS(=O)C(C=O)C=CC#N | CS(=O)C(C=CC#N)=CO | -4.2 | -2.8 |
| CS(=O)C(C=O)C=CC(N)=O | CS(=O)C(C=O)=CC=C(N)O | 11.3 | 10.7 |
| CS(=O)C(C=O)C=CC(N)=O | CS(=O)C(C=O)=CCC(=N)O | 12.1 | 11.7 |
| CS(=O)C(C=O)C=CC(N)=O | CS(=O)C(C=CC(N)=O)=CO | -1.3 | -1.2 |
| CS(=O)C(C=O)C=CC(N)=O | CS(=O)C(C=CC(=N)O)=CO | 14.6 | 14.3 |
| CS(=O)C(C=O)C=CCC(=O)O | CS(=O)C(C=CC=C(O)O)=CO | 18.6 | 17.8 |
| CS(=O)C(C=O)C=CCC(=O)O | CS(=O)C(C=O)C=CC=C(O)O | 21.7 | 19.7 |
| CS(=O)C(C=O)C=CCC(=O)O | CS(=O)C(C=CCC(=O)O)=CO | -0.5 | -0.9 |
| CS(=O)C=CCC=O | CS(=O)C=CC=CO | 2.3 | 2.6 |
| CSC(C=O)C=CC#N | CSC(C=CC#N)=CO | -2.6 | -2.4 |
| CSC(C=O)C=CC(C)C | CSC(C=CC(C)C)=CO | -0.6 | -0.2 |
| CSC(C=O)C=CC(F)F | CSC(C=CC(F)F)=CO | 1.7 | 1.9 |